Proton affinities (computed, isolated molecules, 298.15 K, ±2 kJ/mol)

**C=CN1CCOC(N)C1**

ion formed: atom | proton affinity (kJ/mol)
C=C[NH+]1CCOC(N)C1: N | 924
C=CN1CCOC([NH3+])C1: N | 909

**CC(=O)C1CNCCO1**

CC(=O)C1C[NH2+]CCO1: N | 946
CC(=[OH+])C1CNCCO1: O | 861
CC(=O)C1CNCC[OH+]1: O | 847

**CC(C)N1CCOCC1**

CC(C)[NH+]1CCOCC1: N | 964
CC(C)N1CC[OH+]CC1: O | 829